Calculated bond dissociation enthalpies (gas phase, 298.15 K, ±3 kJ/mol):

**CCc1[nH]c(NN)c(Oc2cc3ccc(F)cc3nn2)c1F**

| bond | radicals formed | bond dissociation enthalpy (kJ/mol) |
| --- | --- | --- |
| N-N | CCc1[nH]c([NH])c(Oc2cc3ccc(F)cc3nn2)c1F + [NH2] (amino radical) | 174.5 |
| C-O | CCc1[nH]c(NN)c([O])c1F + Fc1ccc2c[c]nnc2c1 | 284.9 |
| N-H | CCc1[nH]c([N]N)c(Oc2cc3ccc(F)cc3nn2)c1F + [H] (hydrogen atom) | 302.8 |
| C-C | [CH3] (methyl radical) + [CH2]c1[nH]c(NN)c(Oc2cc3ccc(F)cc3nn2)c1F | 304.5 |
| N-H | CCC1=C(F)C(Oc2cc3ccc(F)cc3nn2)=C(NN)[N]1 + [H] (hydrogen atom) | 311.0 |
| N-H | CCc1[nH]c(N[NH])c(Oc2cc3ccc(F)cc3nn2)c1F + [H] (hydrogen atom) | 328.8 |
| C-H | C[CH]c1[nH]c(NN)c(Oc2cc3ccc(F)cc3nn2)c1F + [H] (hydrogen atom) | 349.4 |
| C-O | CCc1[nH]c(NN)[c]c1F + [O]c1cc2ccc(F)cc2nn1 | 361.7 |
| C-N | CCc1[nH][c]c(Oc2cc3ccc(F)cc3nn2)c1F + [NH]N | 380.3 |
| C-H | [CH2]Cc1[nH]c(NN)c(Oc2cc3ccc(F)cc3nn2)c1F + [H] (hydrogen atom) | 423.9 |
| C-C | [CH2]C (ethyl radical) + NNc1[nH][c]c(F)c1Oc1cc2ccc(F)cc2nn1 | 433.9 |
| C-H | CCc1[nH]c(NN)c(Oc2cc3[c]cc(F)cc3nn2)c1F + [H] (hydrogen atom) | 477.4 |
| C-H | CCc1[nH]c(NN)c(Oc2[c]c3ccc(F)cc3nn2)c1F + [H] (hydrogen atom) | 477.5 |
| C-H | CCc1[nH]c(NN)c(Oc2cc3c[c]c(F)cc3nn2)c1F + [H] (hydrogen atom) | 482.6 |
| C-H | CCc1[nH]c(NN)c(Oc2cc3ccc(F)[c]c3nn2)c1F + [H] (hydrogen atom) | 494.2 |
| C-F | CCc1[nH]c(NN)c(Oc2cc3cc[c]cc3nn2)c1F + [F] (fluorine atom) | 528.1 |
| C-F | CCc1[c]c(Oc2cc3ccc(F)cc3nn2)c(NN)[nH]1 + [F] (fluorine atom) | 532.5 |

**CCc1c(C#N)cnc2nc(CSc3ccc(C)[nH]3)oc12**

| bond | radicals formed | bond dissociation enthalpy (kJ/mol) |
| --- | --- | --- |
| C-S | [CH2]c1nc2ncc(C#N)c(CC)c2o1 + Cc1ccc([S])[nH]1 | 203.7 |
| C-C | [CH3] (methyl radical) + [CH2]c1c(C#N)cnc2nc(CSc3ccc(C)[nH]3)oc12 | 332.5 |
| C-H | CCc1c(C#N)cnc2nc([CH]Sc3ccc(C)[nH]3)oc12 + [H] (hydrogen atom) | 361.5 |
| C-H | [CH2]c1ccc(SCc2nc3ncc(C#N)c(CC)c3o2)[nH]1 + [H] (hydrogen atom) | 366.9 |
| C-H | C[CH]c1c(C#N)cnc2nc(CSc3ccc(C)[nH]3)oc12 + [H] (hydrogen atom) | 372.3 |
| N-H | CCc1c(C#N)cnc2nc(CSC3=CC=C(C)[N]3)oc12 + [H] (hydrogen atom) | 384.5 |
| C-S | CCc1c(C#N)cnc2nc(C[S])oc12 + Cc1cc[c][nH]1 | 420.7 |
| C-H | [CH2]Cc1c(C#N)cnc2nc(CSc3ccc(C)[nH]3)oc12 + [H] (hydrogen atom) | 428.8 |
| C-H | CCc1c(C#N)[c]nc2nc(CSc3ccc(C)[nH]3)oc12 + [H] (hydrogen atom) | 458.2 |
| C-C | [CH2]C (ethyl radical) + Cc1ccc(SCc2nc3ncc(C#N)[c]c3o2)[nH]1 | 459.4 |
| C-C | CCc1c(C#N)cnc2n[c]oc12 + [CH2]Sc1ccc(C)[nH]1 | 460.4 |
| C-C | CCc1c(C#N)cnc2nc(CSc3cc[c][nH]3)oc12 + [CH3] (methyl radical) | 469.0 |
| C-H | CCc1c(C#N)cnc2nc(CSc3c[c]c(C)[nH]3)oc12 + [H] (hydrogen atom) | 498.5 |
| C-H | CCc1c(C#N)cnc2nc(CSc3[c]cc(C)[nH]3)oc12 + [H] (hydrogen atom) | 501.3 |
| C-C | CCc1[c]cnc2nc(CSc3ccc(C)[nH]3)oc12 + [C]#N | 563.5 |

**CCc1c(C(=O)Nc2c[nH]c(C(C)=O)n2)cccc1C(C)(C)C**

| bond | radicals formed | bond dissociation enthalpy (kJ/mol) |
| --- | --- | --- |
| C-C | CCc1c([C](C)C)cccc1C(=O)Nc1c[nH]c(C(C)=O)n1 + [CH3] (methyl radical) | 315.8 |
| C-C | [CH3] (methyl radical) + [CH2]c1c(C(=O)Nc2c[nH]c(C(C)=O)n2)cccc1C(C)(C)C | 322.6 |
| C-N | CCc1c([C]=O)cccc1C(C)(C)C + CC(=O)c1nc([NH])c[nH]1 | 344.1 |
| C-H | C[CH]c1c(C(=O)Nc2c[nH]c(C(C)=O)n2)cccc1C(C)(C)C + [H] (hydrogen atom) | 375.3 |
| C-C | CCc1c(C(=O)Nc2c[nH]c([C]=O)n2)cccc1C(C)(C)C + [CH3] (methyl radical) | 377.3 |
| C-C | [CH2]C (ethyl radical) + CC(=O)c1nc(NC(=O)c2[c]c(C(C)(C)C)ccc2)c[nH]1 | 377.6 |
| C-C | CCc1[c]cccc1C(=O)Nc1c[nH]c(C(C)=O)n1 + C[C](C)C (tert-butyl radical) | 381.0 |
| N-H | CCc1c(C(=O)NC2=C[N]C(C(C)=O)=N2)cccc1C(C)(C)C + [H] (hydrogen atom) | 396.0 |
| C-H | [CH2]C(=O)c1nc(NC(=O)c2cccc(C(C)(C)C)c2CC)c[nH]1 + [H] (hydrogen atom) | 400.2 |
| N-H | CCc1c(C(=O)[N]c2c[nH]c(C(C)=O)n2)cccc1C(C)(C)C + [H] (hydrogen atom) | 409.8 |
| C-H | [CH2]C(C)(C)c1cccc(C(=O)Nc2c[nH]c(C(C)=O)n2)c1CC + [H] (hydrogen atom) | 416.0 |
| C-C | CCc1[c]cccc1C(C)(C)C + CC(=O)c1nc(N[C]=O)c[nH]1 | 417.3 |
| C-H | [CH2]Cc1c(C(=O)Nc2c[nH]c(C(C)=O)n2)cccc1C(C)(C)C + [H] (hydrogen atom) | 422.7 |
| C-C | CCc1c(C(=O)Nc2c[nH][c]n2)cccc1C(C)(C)C + C[C]=O (acetyl radical) | 450.1 |
| C-H | CCc1c(C(C)(C)C)[c]ccc1C(=O)Nc1c[nH]c(C(C)=O)n1 + [H] (hydrogen atom) | 457.5 |
| C-H | CCc1c(C(=O)Nc2c[nH]c(C(C)=O)n2)[c]ccc1C(C)(C)C + [H] (hydrogen atom) | 468.4 |
| C-H | CCc1c(C(=O)Nc2c[nH]c(C(C)=O)n2)c[c]cc1C(C)(C)C + [H] (hydrogen atom) | 471.7 |
| C-N | CCc1c(C([NH])=O)cccc1C(C)(C)C + CC(=O)c1n[c]c[nH]1 | 496.9 |
| C-H | CCc1c(C(=O)Nc2[c][nH]c(C(C)=O)n2)cccc1C(C)(C)C + [H] (hydrogen atom) | 510.7 |

**CCc1c(C(F)(F)F)cc2n[nH]nc2c1CCc1ccccc1**

| bond | radicals formed | bond dissociation enthalpy (kJ/mol) |
| --- | --- | --- |
| C-C | [CH2]c1c(CC)c(C(F)(F)F)cc2n[nH]nc12 + [CH2]c1ccccc1 (benzyl radical) | 272.1 |
| C-C | [CH3] (methyl radical) + [CH2]c1c(C(F)(F)F)cc2n[nH]nc2c1CCc1ccccc1 | 322.7 |
| C-H | CCc1c(C(F)(F)F)cc2n[nH]nc2c1[CH]Cc1ccccc1 + [H] (hydrogen atom) | 371.1 |
| C-H | CCc1c(C(F)(F)F)cc2n[nH]nc2c1C[CH]c1ccccc1 + [H] (hydrogen atom) | 377.4 |
| C-H | C[CH]c1c(C(F)(F)F)cc2n[nH]nc2c1CCc1ccccc1 + [H] (hydrogen atom) | 385.2 |
| C-H | [CH2]Cc1c(C(F)(F)F)cc2n[nH]nc2c1CCc1ccccc1 + [H] (hydrogen atom) | 425.5 |
| C-C | [CH2]C (ethyl radical) + FC(F)(F)c1[c]c(CCc2ccccc2)c2n[nH]nc2c1 | 426.6 |
| N-H | CCc1c(C(F)(F)F)cc2c(c1CCc1ccccc1)=N[N]N=2 + [H] (hydrogen atom) | 428.6 |
| C-C | [CH2]Cc1c(CC)c(C(F)(F)F)cc2n[nH]nc12 + [c]1ccccc1 (phenyl radical) | 440.9 |
| C-C | CCc1[c]c2n[nH]nc2cc1C(F)(F)F + [CH2]Cc1ccccc1 | 447.2 |
| C-C | CCc1[c]cc2n[nH]nc2c1CCc1ccccc1 + F[C](F)F | 452.5 |
| C-H | CCc1c(C(F)(F)F)cc2n[nH]nc2c1CCc1[c]cccc1 + [H] (hydrogen atom) | 470.2 |
| C-H | CCc1c(C(F)(F)F)cc2n[nH]nc2c1CCc1c[c]ccc1 + [H] (hydrogen atom) | 470.6 |
| C-H | CCc1c(C(F)(F)F)cc2n[nH]nc2c1CCc1cc[c]cc1 + [H] (hydrogen atom) | 472.5 |
| C-H | CCc1c(C(F)(F)F)[c]c2n[nH]nc2c1CCc1ccccc1 + [H] (hydrogen atom) | 482.4 |
| C-F | CCc1c([C](F)F)cc2n[nH]nc2c1CCc1ccccc1 + [F] (fluorine atom) | 501.5 |

**CCc1c(C)nc(C(F)F)c2c(P(C)C)c3c(cc12)CC(Cl)CC3**

| bond | radicals formed | bond dissociation enthalpy (kJ/mol) |
| --- | --- | --- |
| C-P | CCc1c(C)nc(C(F)F)c2c([P]C)c3c(cc12)CC(Cl)CC3 + [CH3] (methyl radical) | 279.2 |
| C-P | CCc1c(C)nc(C(F)F)c2[c]c3c(cc12)CC(Cl)CC3 + C[P]C | 287.9 |
| C-C | [CH3] (methyl radical) + [CH2]c1c(C)nc(C(F)F)c2c(P(C)C)c3c(cc12)CC(Cl)CC3 | 312.2 |
| C-Cl | CCc1c(C)nc(C(F)F)c2c(P(C)C)c3c(cc12)C[CH]CC3 + [Cl] (chlorine atom) | 347.2 |
| C-H | CCc1c(C)nc(C(F)F)c2c(P(C)C)c3c(cc12)[CH]C(Cl)CC3 + [H] (hydrogen atom) | 348.1 |
| C-H | CCc1c(C)nc(C(F)F)c2c(P(C)C)c3c(cc12)CC(Cl)C[CH]3 + [H] (hydrogen atom) | 348.4 |
| C-C | CCc1c(C)n[c]c2c(P(C)C)c3c(cc12)CC(Cl)CC3 + F[CH]F | 356.2 |
| C-H | C[CH]c1c(C)nc(C(F)F)c2c(P(C)C)c3c(cc12)CC(Cl)CC3 + [H] (hydrogen atom) | 370.0 |
| C-H | [CH2]c1nc(C(F)F)c2c(P(C)C)c3c(cc2c1CC)CC(Cl)CC3 + [H] (hydrogen atom) | 374.6 |
| C-H | CCc1c(C)nc([C](F)F)c2c(P(C)C)c3c(cc12)CC(Cl)CC3 + [H] (hydrogen atom) | 381.2 |
| C-H | [CH2]P(C)c1c2c(cc3c(CC)c(C)nc(C(F)F)c13)CC(Cl)CC2 + [H] (hydrogen atom) | 393.8 |
| C-H | CCc1c(C)nc(C(F)F)c2c(P(C)C)c3c(cc12)C[C](Cl)CC3 + [H] (hydrogen atom) | 397.7 |
| C-H | CCc1c(C)nc(C(F)F)c2c(P(C)C)c3c(cc12)CC(Cl)[CH]C3 + [H] (hydrogen atom) | 410.2 |
| C-C | CCc1[c]nc(C(F)F)c2c(P(C)C)c3c(cc12)CC(Cl)CC3 + [CH3] (methyl radical) | 418.2 |
| C-C | [CH2]C (ethyl radical) + Cc1[c]c2cc3c(c(P(C)C)c2c(C(F)F)n1)CCC(Cl)C3 | 423.0 |
| C-H | [CH2]Cc1c(C)nc(C(F)F)c2c(P(C)C)c3c(cc12)CC(Cl)CC3 + [H] (hydrogen atom) | 424.3 |
| C-F | CCc1c(C)nc([CH]F)c2c(P(C)C)c3c(cc12)CC(Cl)CC3 + [F] (fluorine atom) | 438.6 |
| C-H | CCc1c(C)nc(C(F)F)c2c(P(C)C)c3c([c]c12)CC(Cl)CC3 + [H] (hydrogen atom) | 465.3 |

**CCc1c(CC(=O)n2cncn2)ncnc1SC**

| bond | radicals formed | bond dissociation enthalpy (kJ/mol) |
| --- | --- | --- |
| C-S | CCc1c([S])ncnc1CC(=O)n1cncn1 + [CH3] (methyl radical) | 323.8 |
| C-C | [CH3] (methyl radical) + [CH2]c1c(CC(=O)n2cncn2)ncnc1SC | 327.8 |
| C-C | [CH2]c1ncnc(SC)c1CC + O=[C]n1cncn1 | 350.6 |
| C-S | CCc1[c]ncnc1CC(=O)n1cncn1 + C[S] | 358.9 |
| C-H | C[CH]c1c(CC(=O)n2cncn2)ncnc1SC + [H] (hydrogen atom) | 383.0 |
| C-H | CCc1c([CH]C(=O)n2cncn2)ncnc1SC + [H] (hydrogen atom) | 388.4 |
| C-C | CCc1[c]ncnc1SC + [CH2]C(=O)n1cncn1 | 392.3 |
| C-H | [CH2]Sc1ncnc(CC(=O)n2cncn2)c1CC + [H] (hydrogen atom) | 399.0 |
| C-N | CCc1c(C[C]=O)ncnc1SC + C1=NC=N[N]1 | 409.2 |
| C-H | [CH2]Cc1c(CC(=O)n2cncn2)ncnc1SC + [H] (hydrogen atom) | 426.7 |
| C-C | [CH2]C (ethyl radical) + CSc1[c]c(CC(=O)n2cncn2)ncn1 | 441.7 |
| C-H | CCc1c(CC(=O)n2cncn2)n[c]nc1SC + [H] (hydrogen atom) | 456.1 |
| C-H | CCc1c(CC(=O)n2cn[c]n2)ncnc1SC + [H] (hydrogen atom) | 496.6 |
| C-H | CCc1c(CC(=O)n2[c]ncn2)ncnc1SC + [H] (hydrogen atom) | 501.1 |